Calculated forces (±0.00018 hartree/bohr), one bond to hydrogen stretched or pressed. Atoms in the order of the SMILES, hydrogens last

molecule,bond,relaxed length (bohr),length (bohr),"force on H, away from its neighbour (hartree/bohr)",energy above the relaxed shape (hartree)
CC(=O)[SiH2]CN(C)C,C5–H14,2.085,1.917,0.0670,0.0051